Computed proton affinities of CC(C)ON=C(N)c1nnns1 (isolated molecules, 298.15 K, ±0.02 eV):

ion formed: atom | proton affinity (eV)
- CC(C)O[NH+]=C(N)c1nnns1: N | 9.090
- CC(C)ON=C(N)c1[nH+]nns1: N | 8.853
- CC(C)ON=C(N)c1n[nH+]ns1: N | 8.852
- CC(C)ON=C(N)c1nn[nH+]s1: N | 8.631
- CC(C)[OH+]N=C(N)c1nnns1: O | 8.332